## Isomers (computed, gas phase, 298.15 K)

### C7H9N3O (±2 kJ/mol)

{"isomer": "CC(=O)Cc1nccc(N)n1", "relative_enthalpy_kj_per_mol": 0.0}
{"isomer": "CN(C)c1ccc(C=[N+]=[N-])o1", "relative_enthalpy_kj_per_mol": 298.1}

### C9H18 (±1.7 kJ/mol)

{"isomer": "CC1CCCCCCC1", "relative_enthalpy_kj_per_mol": 0.0}
{"isomer": "CC(C)[C@H](C)CC1CC1", "relative_enthalpy_kj_per_mol": 63.2}
{"isomer": "CCCCCCC1CC1", "relative_enthalpy_kj_per_mol": 70.5}

### C12H14O3S (±1.1 kJ/mol)

{"isomer": "Cc1ccc(/C=C/C(=O)OC[S@](C)=O)cc1", "relative_enthalpy_kj_per_mol": 0.0}
{"isomer": "Cc1ccc(/C=C\\C(=O)OC[S@](C)=O)cc1", "relative_enthalpy_kj_per_mol": 16.5}

### C9H16N2O2 (±2 kJ/mol)

{"isomer": "C[C@H]1CNC[C@@H]2[C@H]1CCN2C(=O)O", "relative_enthalpy_kj_per_mol": 0.0}
{"isomer": "C=C[C@]1(CO)CCC[C@@H](C(N)=O)N1", "relative_enthalpy_kj_per_mol": 85.2}
{"isomer": "CCO[C@]1(C(N)=O)NCC[C@H]2C[C@H]21", "relative_enthalpy_kj_per_mol": 128.2}
{"isomer": "C[C@](CO)(CC#N)[C@]1(O)CCNC1", "relative_enthalpy_kj_per_mol": 128.5}
{"isomer": "O/N=C/[C@H]1[C@@H]2CCCC[C@H]2N[C@H]1O", "relative_enthalpy_kj_per_mol": 215.6}
{"isomer": "CC[C@]12CCC[C@@]1(/C=N/O)OCN2", "relative_enthalpy_kj_per_mol": 250.3}
{"isomer": "O/N=C/[C@H]1C[C@@H]2CNCC[C@H]2CO1", "relative_enthalpy_kj_per_mol": 270.5}
{"isomer": "O/N=C/[C@H]1CCC[C@@H](/C=N/O)CC1", "relative_enthalpy_kj_per_mol": 389.7}